Calculated isomers (isolated molecules, 298.15 K):

C8H16O3SSi (±0.6 kcal/mol)

isomer,enthalpy above the lowest of these (kcal/mol)
C[Si](C)(C)[C@@H](C=O)/C=C/S(C)(=O)=O,36.6
COC(=O)COC(=S)C[Si](C)(C)C,15.1
CSCC(=O)OC(=O)C[Si](C)(C)C,0.0

C12H20N5O4P (±0.3 kcal/mol)

isomer,enthalpy above the lowest of these (kcal/mol)
CO[C@@]1(C)[C@@H](C(=O)Nc2nnn[nH]2)C[C@@H](C(=O)O)[C@H]1P(C)C,6.9
CO[C@@]1(C)[C@@H](C(=O)Nc2nnn[nH]2)C[C@H](C(=O)O)[C@@H]1P(C)C,5.3
CO[C@@]1(C)[C@@H](C(=O)Nc2nnn[nH]2)C[C@H](C(=O)O)[C@H]1P(C)C,0.9
CO[C@@]1(C)[C@@H](C(=O)Nc2nnn[nH]2)C[C@@H](C(=O)O)[C@@H]1P(C)C,0.0

C12H15N3OS2 (±0.3 kcal/mol)

isomer,enthalpy above the lowest of these (kcal/mol)
C=C(C)[C@@]1(Sc2nnco2)SCCCC[C@@H]1C#N,0.9
C=C(C)[C@@]1(Sc2nnco2)SCCCC[C@H]1C#N,0.0

C13H23N2O3PS (±0.3 kcal/mol)

isomer,enthalpy above the lowest of these (kcal/mol)
CP(C)[C@@H]1COCC[C@H]1C#CNS(=O)(=O)[C@H]1CCNC1,1.9
CP(C)[C@@H]1COCC[C@@H]1C#CNS(=O)(=O)[C@@H]1CCNC1,1.6
CP(C)[C@@H]1COCC[C@@H]1C#CNS(=O)(=O)[C@H]1CCNC1,1.1
CP(C)[C@@H]1COCC[C@H]1C#CNS(=O)(=O)[C@@H]1CCNC1,0.0

C9H17FN2O2 (±0.6 kcal/mol)

isomer,enthalpy above the lowest of these (kcal/mol)
CO[C@@H]1CONC[C@@H]2C[C@@H](CN)[C@@]21F,25.4
CN(C)[C@@H]1CO[C@@H](NO)[C@]2(F)CC[C@H]12,23.2
CCO[C@@]1(F)C[C@@H](/C=N/O)N(CC)C1,0.0

C4H5N3O2S (±0.5 kcal/mol)

isomer,enthalpy above the lowest of these (kcal/mol)
C#CCNC(=S)N[N+](=O)[O-],67.2
CSc1cc([N+](=O)[O-])[nH]n1,31.7
CSc1nc([N+](=O)[O-])c[nH]1,17.6
CS(=O)(=O)c1nccnn1,0.0